# Conformers of C#C[C@@]12CNCC[C@H]3SC[C@@]31CCCCCS2, calculated (isolated molecules, atoms numbered as in the SMILES, hydrogens last, from a machine-learned potential, ±0.1 kcal/mol)

conformer: shape, energy above the lowest (kcal/mol)
1: differs in other angles, 0.00
2: differs in other angles, 0.56
3: differs in other angles, 0.71
4: differs in other angles, 2.35
5: differs in other angles, 7.93